Computed conformers of Cc1c[nH]nc1[C@@H](C(=O)[C@H]1CCC[C@@H](C=O)O1)C(F)F (isolated molecules, atoms numbered as in the SMILES, hydrogens last, machine-learned potential, ±0.1 kcal/mol)

conformer	shape	ΔE (kcal/mol)
1	N5-C6-C7-C8 -35°; C6-C7-C8-O9 115°; C7-C8-C10-C11 -145°; C13-C14-C15-O16 -57°; C6-C7-C18-F19 52°; C8 on C10 equatorial; C15 on C14 equatorial	0.00
2	N5-C6-C7-C8 130°; C6-C7-C8-O9 128°; C7-C8-C10-C11 -158°; C13-C14-C15-O16 -48°; C6-C7-C18-F19 66°; C8 on C10 equatorial; C15 on C14 equatorial	2.15
3	N5-C6-C7-C8 111°; C6-C7-C8-O9 77°; C7-C8-C10-C11 66°; C13-C14-C15-O16 -51°; C6-C7-C18-F19 172°; C8 on C10 equatorial; C15 on C14 equatorial	3.40
4	N5-C6-C7-C8 105°; C6-C7-C8-O9 99°; C7-C8-C10-C11 -168°; C13-C14-C15-O16 119°; C6-C7-C18-F19 52°; C8 on C10 equatorial; C15 on C14 equatorial	4.35